Bond lengths and angles of C=C[C@@H](CCO)N/C=C\CF, computed (isolated molecules, atoms numbered as in the SMILES, hydrogens last):

bond	length (Å)
C1=C2	1.332
C2-C3	1.510
C3-C4	1.534
C4-C5	1.514
C5-O6	1.427
C3-N7	1.448
N7-C8	1.370
C8=C9	1.346
C9-C10	1.483
C10-F11	1.413

angle	value (degrees)
C1-C2-C3	125.0
C2-C3-C4	110.8
C2-C3-N7	114.2
C4-C3-N7	110.2
C3-C4-C5	114.7
C4-C5-O6	108.8
C3-N7-C8	119.7
N7-C8-C9	125.4
C8-C9-C10	121.3
C9-C10-F11	111.3